Reaction enthalpies from bond strengths, calculated (isolated molecules, 298.15 K, bond dissociation enthalpies in kJ/mol, machine-learned potential, ±3 kJ/mol)

CC(C)(C)c1ccc(Cc2ccccc2)cn1 + hydrogen peroxide, OO → phenol, Oc1ccccc1 + CC(C)(C)c1ccc(CO)cn1: ΔH -217.3 kJ/mol
  broken: C-C in CC(C)(C)c1ccc(Cc2ccccc2)cn1 379.4, O-O in hydrogen peroxide, OO 209.5
  formed: C-O in phenol, Oc1ccccc1 465.9, C-O in CC(C)(C)c1ccc(CO)cn1 340.3